## Conformers (calculated, gas phase, atoms numbered as in the SMILES, hydrogens last, ±0.1 kcal/mol)

### C=CCCC[C@@H](Br)OC(F)(F)F

conformer: shape, ΔE (kcal/mol)
- 1: C1-C2-C3-C4 -122°; C2-C3-C4-C5 56°; C3-C4-C5-C6 54°; C4-C5-C6-Br7 60°; C5-C6-O8-C9 143°, 0.00
- 2: C1-C2-C3-C4 121°; C2-C3-C4-C5 -55°; C3-C4-C5-C6 -60°; C4-C5-C6-Br7 177°; C5-C6-O8-C9 147°, 0.05
- 3: C1-C2-C3-C4 120°; C2-C3-C4-C5 -64°; C3-C4-C5-C6 -178°; C4-C5-C6-Br7 175°; C5-C6-O8-C9 144°, 0.33
- 4: C1-C2-C3-C4 119°; C2-C3-C4-C5 -178°; C3-C4-C5-C6 -65°; C4-C5-C6-Br7 176°; C5-C6-O8-C9 144°, 0.72
- 5: C1-C2-C3-C4 -10°; C2-C3-C4-C5 -72°; C3-C4-C5-C6 175°; C4-C5-C6-Br7 173°; C5-C6-O8-C9 145°, 1.08

### C=CCCC[C@@H](Br)S(C)(=O)=O

- 1: C1-C2-C3-C4 119°; C2-C3-C4-C5 179°; C3-C4-C5-C6 179°; C4-C5-C6-Br7 68°; C5-C6-S8-C9 -178°, 0.00
- 2: C1-C2-C3-C4 116°; C2-C3-C4-C5 172°; C3-C4-C5-C6 57°; C4-C5-C6-Br7 61°; C5-C6-S8-C9 -179°, 0.07
- 3: C1-C2-C3-C4 129°; C2-C3-C4-C5 -75°; C3-C4-C5-C6 68°; C4-C5-C6-Br7 63°; C5-C6-S8-C9 -178°, 0.11
- 4: C1-C2-C3-C4 120°; C2-C3-C4-C5 -61°; C3-C4-C5-C6 -177°; C4-C5-C6-Br7 70°; C5-C6-S8-C9 -62°, 0.45
- 5: C1-C2-C3-C4 118°; C2-C3-C4-C5 -180°; C3-C4-C5-C6 180°; C4-C5-C6-Br7 69°; C5-C6-S8-C9 -65°, 0.60

### C=CCCC[C@@H](Br)c1ccc(C(F)(F)F)cc1

- 1: C1-C2-C3-C4 -123°; C2-C3-C4-C5 56°; C3-C4-C5-C6 54°; C4-C5-C6-Br7 60°; C5-C6-C8-C9 114°, 0.00
- 2: C1-C2-C3-C4 0°; C2-C3-C4-C5 -178°; C3-C4-C5-C6 -178°; C4-C5-C6-Br7 176°; C5-C6-C8-C9 -56°, 0.74
- 3: C1-C2-C3-C4 120°; C2-C3-C4-C5 -62°; C3-C4-C5-C6 -179°; C4-C5-C6-Br7 67°; C5-C6-C8-C9 -46°, 0.75
- 4: C1-C2-C3-C4 119°; C2-C3-C4-C5 -176°; C3-C4-C5-C6 -61°; C4-C5-C6-Br7 -180°; C5-C6-C8-C9 -55°, 0.82
- 5: C1-C2-C3-C4 119°; C2-C3-C4-C5 179°; C3-C4-C5-C6 -180°; C4-C5-C6-Br7 67°; C5-C6-C8-C9 127°, 0.88

### C=CCCC[C@@H](N)Br

- 1: C1-C2-C3-C4 -121°; C2-C3-C4-C5 58°; C3-C4-C5-C6 58°; C4-C5-C6-N7 58°; C5-C6-N7-H19 180°, 0.00
- 2: C1-C2-C3-C4 119°; C2-C3-C4-C5 -66°; C3-C4-C5-C6 179°; C4-C5-C6-N7 64°; C5-C6-N7-H19 -179°, 0.18
- 3: C1-C2-C3-C4 118°; C2-C3-C4-C5 178°; C3-C4-C5-C6 178°; C4-C5-C6-N7 64°; C5-C6-N7-H19 -179°, 0.22
- 4: C1-C2-C3-C4 -119°; C2-C3-C4-C5 -177°; C3-C4-C5-C6 -178°; C4-C5-C6-N7 -55°; C5-C6-N7-H19 -178°, 0.32
- 5: C1-C2-C3-C4 0°; C2-C3-C4-C5 179°; C3-C4-C5-C6 177°; C4-C5-C6-N7 63°; C5-C6-N7-H19 -179°, 0.43

### CC#C[C@@H](Br)CCC(C)(C)C

- 1: C3-C4-C6-C7 63°; C4-C6-C7-C8 -179°; C6-C7-C8-C9 -60°, 0.00
- 2: C3-C4-C6-C7 65°; C4-C6-C7-C8 180°; C6-C7-C8-C9 -179°, 0.01
- 3: C3-C4-C6-C7 171°; C4-C6-C7-C8 -180°; C6-C7-C8-C9 -63°, 0.25
- 4: C3-C4-C6-C7 64°; C4-C6-C7-C8 95°; C6-C7-C8-C9 -174°, 1.64
- 5: C3-C4-C6-C7 171°; C4-C6-C7-C8 -95°; C6-C7-C8-C9 -67°, 1.85